Calculated effects of one substituent (gas phase, 298.15 K, ±1.9 kJ/mol)

Bond dissociation enthalpy

substituent: molecule; product; bond dissociation enthalpy (kJ/mol)
- cyano: N#CCC(=O)CCc1ccccc1; [CH2]C#N + O=[C]CCc1ccccc1; 314.7
- mercapto: O=C(CS)CCc1ccccc1; O=[C]CCc1ccccc1 + [CH2]S; 326.3
- benzyl: O=C(CCc1ccccc1)CCc1ccccc1; O=[C]CCc1ccccc1 + [CH2]Cc1ccccc1; 358.7
- cyclopropyl: O=C(CCc1ccccc1)CC1CC1; O=[C]CCc1ccccc1 + [CH2]C1CC1; 340.9
- fluoro: O=C(CF)CCc1ccccc1; O=[C]CCc1ccccc1 + [CH2]F; 348.1
- vinyl: C=CCC(=O)CCc1ccccc1; [CH2]C=C + O=[C]CCc1ccccc1; 290.1
- ethynyl: C#CCC(=O)CCc1ccccc1; C#C[CH2] + O=[C]CCc1ccccc1; 300.4
- carboxymethyl: O=C(O)CCC(=O)CCc1ccccc1; [CH2]CC(=O)O + O=[C]CCc1ccccc1; 355.4
- hydroxymethyl: O=C(CCO)CCc1ccccc1; O=[C]CCc1ccccc1 + [CH2]CO; 361.6
- amino: NCC(=O)CCc1ccccc1; [CH2]N + O=[C]CCc1ccccc1; 325.2
- formyl: O=CCC(=O)CCc1ccccc1; [CH2]C=O + O=[C]CCc1ccccc1; 316.1
- methylsulfonyloxy: CS(=O)(=O)OCC(=O)CCc1ccccc1; [CH2]OS(C)(=O)=O + O=[C]CCc1ccccc1; 347.3
- hydroxy: O=C(CO)CCc1ccccc1; O=[C]CCc1ccccc1 + [CH2]O; 347.0
- dimethylamino: CN(C)CC(=O)CCc1ccccc1; [CH2]N(C)C + O=[C]CCc1ccccc1; 318.3
- phenyl: O=C(CCc1ccccc1)Cc1ccccc1; O=[C]CCc1ccccc1 + [CH2]c1ccccc1; 308.2
- chloro: O=C(CCl)CCc1ccccc1; O=[C]CCc1ccccc1 + [CH2]Cl; 334.2
- isopropyl: CC(C)CC(=O)CCc1ccccc1; [CH2]C(C)C + O=[C]CCc1ccccc1; 354.8
- carbamoyl: NC(=O)CC(=O)CCc1ccccc1; [CH2]C(N)=O + O=[C]CCc1ccccc1; 343.9
- methoxy: COCC(=O)CCc1ccccc1; [CH2]OC + O=[C]CCc1ccccc1; 332.6
- bromo: O=C(CBr)CCc1ccccc1; O=[C]CCc1ccccc1 + [CH2]Br; 342.0

- chloro: NC(=O)CCCCCl; NC(=O)CC[CH]CCl + [H]; 409.6
- isopropyl: CC(C)CCCCC(N)=O; CC(C)C[CH]CCC(N)=O + [H]; 412.6
- ethyl: CCCCCCC(N)=O; CCC[CH]CCC(N)=O + [H]; 413.3
- carbamoyl: NC(=O)CCCCC(N)=O; NC(=O)C[CH]CCC(N)=O + [H]; 407.7
- methoxycarbonyl: COC(=O)CCCCC(N)=O; COC(=O)C[CH]CCC(N)=O + [H]; 414.0
- bromo: NC(=O)CCCCBr; NC(=O)CC[CH]CBr + [H]; 402.4
- phosphonooxy: NC(=O)CCCCOP(=O)(O)O; NC(=O)CC[CH]COP(=O)(O)O + [H]; 413.9
- acetyl: CC(=O)CCCCC(N)=O; CC(=O)C[CH]CCC(N)=O + [H]; 412.2
- formyl: NC(=O)CCCCC=O; NC(=O)CC[CH]CC=O + [H]; 414.4
- methylthio: CSCCCCC(N)=O; CSC[CH]CCC(N)=O + [H]; 406.1
- cyclopropyl: NC(=O)CCCCC1CC1; NC(=O)CC[CH]CC1CC1 + [H]; 415.5
- amino: NCCCCC(N)=O; NC[CH]CCC(N)=O + [H]; 410.5
- H: CCCCC(N)=O; C[CH]CCC(N)=O + [H]; 414.7
- methyl: CCCCCC(N)=O; CC[CH]CCC(N)=O + [H]; 415.3
- acetoxy: CC(=O)OCCCCC(N)=O; CC(=O)OC[CH]CCC(N)=O + [H]; 417.7
- methylsulfonyl: CS(=O)(=O)CCCCC(N)=O; CS(=O)(=O)C[CH]CCC(N)=O + [H]; 402.4
- mercapto: NC(=O)CCCCS; NC(=O)CC[CH]CS + [H]; 408.3
- trifluoromethyl: NC(=O)CCCCC(F)(F)F; NC(=O)CC[CH]CC(F)(F)F + [H]; 415.7
- azidocarbonyl: [N-]=[N+]=NC(=O)CCCCC(N)=O; [N-]=[N+]=NC(=O)C[CH]CCC(N)=O + [H]; 413.5
- phenyl: NC(=O)CCCCc1ccccc1; NC(=O)CC[CH]Cc1ccccc1 + [H]; 408.4

Deprotonation enthalpy

substituent: molecule; product; deprotonation enthalpy (kJ/mol)
- nitro: O=[N+]([O-])CCCO; O=[N+]([O-])[CH-]CCO; 1445.6
- carboxy: O=C(O)CCCO; O=C(O)[CH-]CCO; 1500.8
- methoxycarbonyl: COC(=O)CCCO; COC(=O)[CH-]CCO; 1513.7
- formyl: O=CCCCO; O=C[CH-]CCO; 1470.3
- cyano: N#CCCCO; N#C[CH-]CCO; 1529.5
- acetyl: CC(=O)CCCO; CC(=O)[CH-]CCO; 1484.4
- methylsulfinyl: CS(=O)CCCO; CS(=O)[CH-]CCO; 1538.1
- methylsulfonyl: CS(=O)(=O)CCCO; CS(=O)(=O)[CH-]CCO; 1512.2
- carbamoyl: NC(=O)CCCO; NC(=O)[CH-]CCO; 1524.0